Reaction enthalpies from bond strengths (calculated, isolated molecules, 298.15 K, bond dissociation enthalpies in kcal/mol, ±0.6 kcal/mol):

O=C(OCc1ccccc1)C(O)Br + hydrogen sulfide (S) -> thiophenol (Sc1ccccc1) + COC(=O)C(O)Br: ΔH 6.1 kcal/mol
  broken: C-C in O=C(OCc1ccccc1)C(O)Br 103.2, S-H in hydrogen sulfide (S) 90.9
  formed: C-S in thiophenol (Sc1ccccc1) 87.6, C-H in COC(=O)C(O)Br 100.4